# Bond strengths, calculated (isolated molecules, 298.15 K, ±2 kJ/mol)

## Fc1cncs1

| bond | radicals formed | bond dissociation enthalpy (kJ/mol) |
| --- | --- | --- |
| C-H | Fc1cn[c]s1 + [H] | 462.7 |
| C-H | Fc1[c]ncs1 + [H] | 485.7 |
| C-F | [F] + [c]1cncs1 | 514.9 |

## CC(=O)Nc1cc2ccc(N)cc2o1

| bond | radicals formed | bond dissociation enthalpy (kJ/mol) |
| --- | --- | --- |
| C-N | C[C]=O + [NH]c1cc2ccc(N)cc2o1 | 289.6 |
| N-H | CC(=O)[N]c1cc2ccc(N)cc2o1 + [H] | 346.6 |
| N-H | CC(=O)Nc1cc2ccc([NH])cc2o1 + [H] | 364.9 |
| C-C | [CH3] + Nc1ccc2cc(N[C]=O)oc2c1 | 374.1 |
| C-H | [CH2]C(=O)Nc1cc2ccc(N)cc2o1 + [H] | 407.6 |
| C-N | CC(=O)Nc1cc2cc[c]cc2o1 + [NH2] | 432.4 |
| C-H | CC(=O)Nc1cc2[c]cc(N)cc2o1 + [H] | 474.7 |
| C-H | CC(=O)Nc1cc2c[c]c(N)cc2o1 + [H] | 475.4 |
| C-H | CC(=O)Nc1cc2ccc(N)[c]c2o1 + [H] | 483.7 |
| C-N | CC([NH])=O + Nc1ccc2c[c]oc2c1 | 494.5 |
| C-H | CC(=O)Nc1[c]c2ccc(N)cc2o1 + [H] | 508.7 |

## O=C(NCF)NCC(F)(F)F

| bond | radicals formed | bond dissociation enthalpy (kJ/mol) |
| --- | --- | --- |
| C-N | [NH]C(=O)NCF + [CH2]C(F)(F)F | 390.4 |
| C-C | [CH2]NC(=O)NCF + F[C](F)F | 391.5 |
| C-N | O=[C]NCC(F)(F)F + [NH]CF | 398.5 |
| C-H | O=C(N[CH]C(F)(F)F)NCF + [H] | 398.6 |
| C-N | O=[C]NCF + [NH]CC(F)(F)F | 403.2 |
| C-N | [NH]C(=O)NCC(F)(F)F + [CH2]F | 408.3 |
| C-H | O=C(N[CH]F)NCC(F)(F)F + [H] | 414.1 |
| N-H | O=C([N]CC(F)(F)F)NCF + [H] | 437.6 |
| N-H | O=C([N]CF)NCC(F)(F)F + [H] | 441.1 |
| C-F | [CH2]NC(=O)NCC(F)(F)F + [F] | 462.8 |
| C-F | O=C(NCF)NC[C](F)F + [F] | 535.8 |

## CN(CCCl)N=O

| bond | radicals formed | bond dissociation enthalpy (kJ/mol) |
| --- | --- | --- |
| N-N | C[N]CCCl + [N]=O | 190.2 |
| C-N | C[N]N=O + [CH2]CCl | 287.2 |
| C-N | [CH3] + O=N[N]CCCl | 289.8 |
| C-C | [CH2]N(C)N=O + [CH2]Cl | 325.2 |
| C-Cl | [CH2]CN(C)N=O + [Cl] | 355.0 |
| C-H | CN([CH]CCl)N=O + [H] | 373.8 |
| C-H | [CH2]N(CCCl)N=O + [H] | 379.9 |
| C-H | CN(C[CH]Cl)N=O + [H] | 412.9 |

## C#CCOC(=O)C(N)OC(C)=O

| bond | radicals formed | bond dissociation enthalpy (kJ/mol) |
| --- | --- | --- |
| C-O | C#CCOC(=O)[CH]N + CC([O])=O | 299.6 |
| C-O | C#C[CH2] + CC(=O)OC(N)C([O])=O | 315.1 |
| C-N | C#CCOC(=O)[CH]OC(C)=O + [NH2] | 349.7 |
| C-H | C#CCOC(=O)[C](N)OC(C)=O + [H] | 360.1 |
| C-C | C#CCO[C]=O + CC(=O)O[CH]N | 367.5 |
| C-H | C#C[CH]OC(=O)C(N)OC(C)=O + [H] | 368.3 |
| C-C | C#CCOC(=O)C(N)O[C]=O + [CH3] | 397.0 |
| C-H | C#CCOC(=O)C(N)OC([CH2])=O + [H] | 413.5 |
| C-O | C#CC[O] + CC(=O)OC(N)[C]=O | 420.7 |
| C-O | C#CCOC(=O)C(N)[O] + C[C]=O | 421.4 |
| N-H | C#CCOC(=O)C([NH])OC(C)=O + [H] | 435.8 |
| C-C | [C]#C + [CH2]OC(=O)C(N)OC(C)=O | 507.9 |
| C-H | [C]#CCOC(=O)C(N)OC(C)=O + [H] | 559.7 |

## NCc1cc(S(=O)(=O)c2nncs2)oc1O

| bond | radicals formed | bond dissociation enthalpy (kJ/mol) |
| --- | --- | --- |
| O-H | NCc1cc(S(=O)(=O)c2nncs2)oc1[O] + [H] | 310.3 |
| C-S | NCc1cc([S](=O)=O)oc1O + [c]1nncs1 | 327.2 |
| C-N | [NH2] + [CH2]c1cc(S(=O)(=O)c2nncs2)oc1O | 338.3 |
| C-H | N[CH]c1cc(S(=O)(=O)c2nncs2)oc1O + [H] | 367.8 |
| C-S | NCc1c[c]oc1O + O=[S](=O)c1nncs1 | 383.8 |
| N-H | [NH]Cc1cc(S(=O)(=O)c2nncs2)oc1O + [H] | 421.5 |
| C-C | [CH2]N + O=S(=O)(c1c[c]c(O)o1)c1nncs1 | 463.3 |
| C-H | NCc1cc(S(=O)(=O)c2nn[c]s2)oc1O + [H] | 477.5 |
| C-H | NCc1[c]c(S(=O)(=O)c2nncs2)oc1O + [H] | 507.0 |
| C-O | NCc1[c]oc(S(=O)(=O)c2nncs2)c1 + [OH] | 524.9 |

## CC(=O)NCC=CC(=O)C[N+](=O)[O-]

| bond | radicals formed | bond dissociation enthalpy (kJ/mol) |
| --- | --- | --- |
| C-N | [CH2]C(=O)C=CCNC(C)=O + O=[N+][O-] | 211.8 |
| C-H | CC(=O)N[CH]C=CC(=O)C[N+](=O)[O-] + [H] | 307.1 |
| C-N | CC([NH])=O + [CH2]C=CC(=O)C[N+](=O)[O-] | 319.8 |
| C-C | CC(=O)NCC=C[C]=O + [CH2][N+](=O)[O-] | 331.7 |
| C-C | [CH3] + O=[C]NCC=CC(=O)C[N+](=O)[O-] | 372.6 |
| C-C | [CH2]NC(C)=O + [CH]=CC(=O)C[N+](=O)[O-] | 394.9 |
| C-N | C[C]=O + [NH]CC=CC(=O)C[N+](=O)[O-] | 401.2 |
| C-C | [CH]=CCNC(C)=O + O=[C]C[N+](=O)[O-] | 408.9 |
| C-H | CC(=O)NCC=CC(=O)[CH][N+](=O)[O-] + [H] | 410.2 |
| C-H | [CH2]C(=O)NCC=CC(=O)C[N+](=O)[O-] + [H] | 411.3 |
| C-H | CC(=O)NCC=[C]C(=O)C[N+](=O)[O-] + [H] | 449.3 |
| N-H | CC(=O)[N]CC=CC(=O)C[N+](=O)[O-] + [H] | 450.7 |
| C-H | CC(=O)NC[C]=CC(=O)C[N+](=O)[O-] + [H] | 452.9 |

## O=C(O)CNC(=O)OCC(F)(F)F

| bond | radicals formed | bond dissociation enthalpy (kJ/mol) |
| --- | --- | --- |
| C-H | O=C(O)[CH]NC(=O)OCC(F)(F)F + [H] | 354.3 |
| C-C | O=[C]O + [CH2]NC(=O)OCC(F)(F)F | 361.4 |
| C-O | [O]C(=O)NCC(=O)O + [CH2]C(F)(F)F | 371.2 |
| C-N | [CH2]C(=O)O + [NH]C(=O)OCC(F)(F)F | 389.8 |
| C-C | [CH2]OC(=O)NCC(=O)O + F[C](F)F | 403.7 |
| C-H | O=C(O)CNC(=O)O[CH]C(F)(F)F + [H] | 416.3 |
| C-O | O=[C]NCC(=O)O + [O]CC(F)(F)F | 417.6 |
| C-N | [NH]CC(=O)O + O=[C]OCC(F)(F)F | 433.0 |
| C-O | O=[C]CNC(=O)OCC(F)(F)F + [OH] | 462.4 |
| N-H | O=C(O)C[N]C(=O)OCC(F)(F)F + [H] | 464.8 |
| O-H | [O]C(=O)CNC(=O)OCC(F)(F)F + [H] | 467.3 |
| C-F | O=C(O)CNC(=O)OC[C](F)F + [F] | 531.4 |